# Bond strengths of Oc1cnccc1F (computed, isolated molecules, 298.15 K, ±0.5 kcal/mol)

bond	radicals formed	bond dissociation enthalpy (kcal/mol)
C-F	Oc1[c]ccnc1 + [F]	125.7
C-H	Oc1cnc[c]c1F + [H]	115.1
C-O	[OH] + Fc1[c]cncc1	112.2
C-H	Oc1cn[c]cc1F + [H]	108.5
C-H	Oc1[c]nccc1F + [H]	108.3
O-H	[O]c1cnccc1F + [H]	89.3